Geometry (calculated, gas phase, Å, at the energy minimum)

20
C6H11NO2
H -0.2323 -1.5988 0.7620
C 0.5843 -0.1922 -1.8940
H -0.8406 0.0527 -3.4597
C 0.9642 -0.3222 -0.4708
C 0.4877 -0.0138 1.9636
H -0.0385 0.3067 4.0108
C -0.8482 -0.1775 -2.3898
H 1.9405 -0.7479 -0.2797
H -1.3033 -1.1612 -2.2652
H -1.2138 0.9220 2.8266
O -1.6404 0.7594 -1.6939
H 1.3025 -0.5665 -2.6131
N 0.9670 0.9994 -1.1191
C -0.5315 0.1050 3.0653
H 1.9093 1.2995 -1.3293
H -0.9803 -0.0611 0.3995
O 1.6502 0.2847 2.1270
H -1.0208 1.4456 -1.4090
H -1.1304 -0.8029 3.1340
C -0.0257 -0.5308 0.6349
SMILES: CC(=O)C[C@@H]1N[C@@H]1CO

20
C6H11NO2
C 0.6570 -0.9577 2.5600
C 1.0117 0.8772 0.7840
H -1.7399 -1.2392 -2.4523
O -0.9414 0.7512 2.1251
N -1.0031 1.1445 -0.8189
C -0.7325 -0.8301 -2.3216
H -0.9422 -0.9298 -0.1307
H 0.9181 -1.7196 1.8243
H -0.0858 -1.3389 3.2533
H -1.4536 1.3110 0.0760
H 1.0508 1.0719 -1.3963
C -0.6136 -0.2697 -0.9262
H 1.1441 1.9350 1.0195
H 1.9951 0.4069 0.7751
H -0.8956 0.9551 -2.9715
H 1.5736 -0.7081 3.0965
O -0.4612 0.1546 -3.2922
C 0.1415 0.2681 1.8613
H -0.0178 -1.6391 -2.4702
C 0.3949 0.7569 -0.5951
SMILES: CC(=O)C[C@@H]1N[C@H]1CO